# Geometry (computed, gas phase, Å, at the energy minimum)

15
C6H6O2S
H 2.02 0.07 -3.73
H -0.09 1.37 0.28
H -1.39 -1.30 0.60
C -0.15 -1.06 -1.05
C 0.92 -0.33 -1.76
H -2.59 1.23 3.66
C -0.62 -0.70 0.15
C -0.13 0.50 0.95
H -0.56 -1.92 -1.56
O 1.66 0.48 -1.26
C -1.89 1.02 2.89
O 1.14 0.27 1.51
C -1.08 0.80 2.03
H 1.75 0.33 0.77
S 1.00 -0.76 -3.49

Structure: C#C[C@@H](O)/C=C\C(=O)S

17
C6H8O2Si
H 3.69 0.10 2.34
H -1.68 1.87 -1.33
H 3.29 -0.01 -0.04
C -2.27 -0.58 -1.10
C -1.03 0.06 -1.57
O 0.95 -0.88 2.79
C 0.06 0.05 -0.53
H -4.20 -1.51 -0.37
H -0.67 -0.49 -2.44
O -1.25 1.38 -2.04
C -0.03 -0.47 0.70
H -0.93 -0.97 1.04
C 1.09 -0.40 1.67
H 0.96 0.55 -0.85
H 2.56 1.91 1.19
C -3.30 -1.07 -0.71
Si 2.76 0.45 1.26

Structure: C#C[C@@H](O)/C=C/C(=O)[SiH3]